## Calculated geometry (gas phase, Å, at the energy minimum)

### C1C[C@@H]2CSC[C@H]3CCNNC[C@]23C1, C11H20N2S

34
C11H20N2S
H 1.852 -2.058 1.236
H -1.005 0.349 -2.930
C 0.765 -0.415 2.167
C 2.060 -1.059 1.640
H 0.040 -1.195 2.405
H -2.662 0.042 -2.445
H -0.788 1.676 2.813
H -2.211 2.643 -1.359
C -1.354 2.233 -0.828
C 1.118 0.273 -1.078
N 2.733 -0.237 0.636
H 0.984 0.107 3.100
N 2.308 -0.480 -0.702
H -2.096 -2.152 -1.753
H -0.519 -1.895 -2.462
C -1.036 1.319 1.813
C -0.601 -1.412 -0.334
H 2.757 -1.195 2.468
S -1.469 2.833 0.900
H 0.193 -2.145 -0.201
H 0.925 0.002 -2.117
H -0.447 2.620 -1.291
C 0.164 0.605 1.203
H 0.923 1.378 1.072
H 1.386 1.330 -1.059
C -1.626 -0.037 -2.120
C -0.139 0.049 -0.209
H -1.355 -1.618 0.430
C -1.387 0.723 -0.818
H -2.221 0.442 -0.167
H 3.725 -0.424 0.649
H -1.904 0.665 1.906
C -1.233 -1.490 -1.746
H 2.124 -1.474 -0.821

Rotational constants (GHz): 0.826, 0.597, 0.442

### O=C(Cc1ccc(C(F)(F)F)cc1)O/N=C\S, C10H8F3NO2S

25
C10H8F3NO2S
O -1.264 -1.554 -2.916
S 3.536 -2.319 -2.528
F -1.329 -0.691 4.293
C -0.747 0.554 -0.466
F -1.618 1.440 4.291
C -0.839 0.457 3.815
H -2.435 -0.894 2.100
F 0.373 0.630 4.354
C -1.686 -0.233 0.201
H -1.727 0.845 -2.351
C -0.790 0.467 2.316
C 0.148 1.257 1.663
H -2.394 -0.819 -0.371
C -0.438 -0.779 -2.532
N 1.799 -0.235 -2.119
C -0.738 0.591 -1.977
H 0.910 1.892 -0.238
O 0.868 -1.200 -2.560
C -1.710 -0.279 1.588
C 0.170 1.294 0.275
H -0.014 1.318 -2.331
C 2.979 -0.728 -2.108
H 0.863 1.830 2.235
H 2.331 -2.802 -2.848
H 3.751 -0.042 -1.786

Rotational constants (GHz): 0.724, 0.186, 0.166

### CC(=O)Oc1ccc2c(C=O)c[nH]c2c1, C11H9NO3

24
C11H9NO3
H 0.395 -1.128 -1.694
C -1.035 -0.315 1.335
C -2.362 -0.929 3.490
H 2.015 1.979 -4.118
C 2.760 1.855 -3.335
C -1.752 -2.444 1.595
C 0.029 1.586 0.356
H -2.853 -1.794 3.973
C 2.222 0.950 -2.269
C 0.085 -0.538 -0.846
H 0.316 2.627 0.361
H -0.995 1.636 2.248
H -2.181 -3.372 1.931
O 1.071 1.473 -1.762
O 2.716 -0.079 -1.903
C -0.637 -1.072 0.218
C -1.750 -1.211 2.207
O -2.359 0.160 4.029
C -0.696 1.041 1.399
H 3.669 1.429 -3.743
N -1.090 -2.364 0.406
H 2.961 2.837 -2.913
H -0.936 -3.129 -0.224
C 0.408 0.800 -0.740

Rotational constants (GHz): 1.677, 0.310, 0.270

### CC(=O)/C=C/C=C/c1ccc(N)cc1, C12H13NO

27
C12H13NO
H 1.056 1.162 0.017
C -2.042 -0.055 -0.875
C 4.440 -1.474 2.524
C 3.350 -2.519 2.517
N -4.421 2.085 -2.709
C 0.275 0.408 -0.007
C -3.257 1.653 -2.082
H -4.297 2.845 -3.356
H -4.010 -0.317 -1.668
H -4.991 1.353 -3.096
H 5.311 -1.885 3.023
H 2.524 -0.259 1.230
C -2.172 2.514 -1.914
C 2.069 -2.217 1.859
H -0.206 2.768 -1.123
H -2.219 3.519 -2.313
C -0.944 0.799 -0.703
C 0.526 -0.771 0.597
C 1.781 -1.050 1.249
H -0.219 -1.558 0.609
O 3.521 -3.605 3.044
H 4.702 -1.184 1.507
C -3.175 0.361 -1.549
H 4.107 -0.578 3.050
H 1.341 -3.019 1.890
C -1.040 2.087 -1.238
H -2.011 -1.062 -0.483

Rotational constants (GHz): 3.174, 0.190, 0.180

### CC(=O)/C=C\C=C/c1ccc(N)cc1, C12H13NO

27
C12H13NO
H 0.145 -3.297 -1.247
H 1.614 1.072 -2.995
H -2.336 0.487 2.443
H -2.225 1.016 4.951
C -0.969 1.864 3.436
H 0.997 -3.198 -4.735
C 0.447 -2.333 -1.636
H 0.517 -4.157 -3.463
H 2.018 1.811 -0.641
C 0.484 1.494 0.729
C 1.109 -0.943 -3.479
H 0.459 -1.412 0.288
H -2.890 2.447 4.182
N 0.463 -3.245 -3.884
H -1.182 0.159 0.424
C 0.686 -2.187 -3.004
C 1.009 -0.004 -1.240
C -1.395 1.006 2.309
C -1.969 2.000 4.558
O 0.107 2.432 3.479
H -1.554 2.618 5.347
H 1.306 -0.814 -4.536
C 1.201 1.153 -0.364
C 1.278 0.119 -2.608
H 0.804 2.344 1.313
C -0.732 0.830 1.146
C 0.609 -1.261 -0.772

Rotational constants (GHz): 2.193, 0.248, 0.229

### CC(=O)/C=C\C=C\c1ccc(N)cc1, C12H13NO

27
C12H13NO
C -3.117 -0.428 -4.503
H 3.083 0.960 3.757
N 2.039 -1.208 4.882
H 1.314 1.798 -0.481
C 2.322 0.474 3.160
H -3.686 0.489 -4.655
C 1.023 0.367 1.107
H 2.506 1.854 1.542
C 1.996 0.973 1.909
H -2.499 -0.577 -5.389
C -1.265 0.813 -3.321
H 1.329 -1.773 5.317
H 0.201 -2.163 3.228
O -2.358 -1.061 -2.339
C -0.201 0.484 -1.077
H 0.265 1.988 -2.534
C 0.723 0.931 -0.200
H -0.825 -0.369 -0.861
H -3.794 -1.267 -4.378
H 2.450 -0.558 5.530
C 1.678 -0.661 3.655
C -2.242 -0.294 -3.280
H -1.272 1.414 -4.222
H -0.374 -1.273 1.027
C 0.704 -1.278 2.860
C -0.385 1.138 -2.347
C 0.383 -0.773 1.615

Rotational constants (GHz): 2.231, 0.234, 0.212